## Geometry, calculated (isolated molecules, Å, at the energy minimum)

31
C13H18
C 1.2195 -0.5434 0.8020
H -1.7756 3.3473 -0.0827
C -1.5372 -0.1916 -1.5681
H 0.1860 -3.0046 0.7557
H 3.3798 -1.8143 -0.3021
H -4.3422 2.9734 -1.9991
H 2.8361 0.1610 2.8726
C -2.4243 2.0621 -1.6710
C -2.3247 0.7715 -2.1868
H -2.8684 0.5150 -3.0873
C 0.0688 -0.9147 0.2185
H 1.4874 0.5095 0.7558
H -1.4825 -1.1806 -2.0010
H -2.9900 4.0980 -2.0667
C -1.7066 2.3560 -0.5127
C 2.4846 -0.8718 2.9099
H -3.2880 2.9893 -3.4067
H 3.9374 -0.4064 0.6014
H 1.8688 -2.4231 1.5758
H 4.2908 -2.0285 1.1997
H 3.2458 -1.4662 3.4160
C 2.2348 -1.3993 1.4977
H -0.3485 -2.7112 -0.8897
C -3.3068 3.0887 -2.3225
H -0.3890 1.6484 1.0170
H -1.4481 -2.4143 0.4449
C -0.4058 -2.3396 0.1344
C 3.5386 -1.4176 0.6997
H 1.5740 -0.8963 3.5072
C -0.8008 0.1058 -0.4173
C -0.9139 1.3976 0.1054
SMILES: C/C(=C\C(C)C)c1ccc(C)cc1

15
C5H6ClF3
F -1.8913 -1.3093 1.1905
H 1.6597 1.3706 -1.3578
F -0.0739 -2.4202 0.9018
C -0.4353 -0.3773 -1.4008
Cl 1.6334 2.5190 0.6756
H 0.5784 0.5004 1.8270
H -0.9745 -1.2709 -1.1084
H 0.1657 2.2738 -1.1236
C 0.1722 0.3411 -0.2316
C 0.8741 1.6032 -0.6412
C 0.1143 -0.0664 1.0350
H 0.3450 -0.6613 -2.1078
H -1.1239 0.2846 -1.9272
C -0.5787 -1.3150 1.4731
F -0.4652 -1.4724 2.7953
SMILES: C/C(=C\C(F)(F)F)CCl

22
C10H9F3
H -3.1808 -1.4252 -0.0864
C -0.0410 0.1703 -1.6598
C 1.5033 0.1984 1.5604
C -2.1335 -0.9958 -1.9099
C -2.2993 -0.9846 -0.5300
F 0.4365 -1.5079 2.7952
C 0.8278 0.8203 0.5879
C 1.0590 2.2815 0.3298
H 2.2006 0.7486 2.1767
H 1.3519 2.4421 -0.7079
H 0.8397 0.6148 -2.1038
H -1.4606 -0.4044 1.3595
C -1.3325 -0.4084 0.2860
C 1.4187 -1.2508 1.9116
H -0.8631 -0.4265 -3.5453
F 1.2170 -2.0518 0.8644
H 1.8338 2.6843 0.9779
C -1.0004 -0.4185 -2.4733
F 2.5624 -1.6429 2.4932
H 0.1347 2.8375 0.4881
H -2.8826 -1.4498 -2.5428
C -0.1915 0.1686 -0.2716
SMILES: C/C(=C/C(F)(F)F)c1ccccc1

16
C4H7BF2O2
O -0.0403 -1.3238 -2.1235
O -1.2857 -1.7313 -0.1876
F 0.7708 0.1138 3.1832
H -0.4187 1.7498 -1.9374
H 0.8926 2.3746 -0.9254
F -1.1786 -0.4010 2.3333
C 0.1704 -0.3069 2.0469
C 0.1639 0.4287 -0.3470
H 1.1871 1.0821 -2.1055
C 0.4773 1.4765 -1.3793
H -1.5938 -1.3566 0.6411
H 0.5106 -1.3187 1.8349
B -0.4236 -0.9357 -0.8775
C 0.4086 0.6743 0.9477
H -0.4571 -2.1491 -2.3813
H 0.8165 1.6234 1.2771
SMILES: C/C(=C/C(F)F)B(O)O